**Computed geometry (isolated molecules, Å, at the energy minimum)**

C#Cc1c(OC)cc(OC(=O)O)c(C(=C)CC)c1S(N)(=O)=O, C14H15NO6S

37
C#Cc1c(OC)cc(OC(=O)O)c(C(=C)CC)c1S(N)(=O)=O
O 0.0970 -2.4824 -0.1664
O -0.8580 -4.1899 -1.0778
H -1.9252 -0.1425 2.3132
C -3.6157 -1.3753 1.8178
H -1.5056 -1.7957 1.9217
S -0.9357 2.5324 0.4081
C -2.6166 -0.5637 -0.8053
H 4.6356 -1.0536 -0.2707
H 0.4635 4.1062 1.1783
H -0.6917 3.5913 2.3205
H -3.8682 -2.2265 1.1858
H 5.4700 0.0915 -1.3434
C 1.4820 1.4244 -0.2643
O -1.0327 3.2969 -0.7906
H 4.1704 -0.9350 -1.9893
O -0.2836 -2.4547 -2.4020
C 0.5459 -1.1648 -0.2217
C -2.1638 -0.9682 1.6405
C 2.5087 3.8388 -0.4879
C 2.3557 0.3535 -0.5260
C -1.7965 -0.5415 0.2458
H -4.2831 -0.5522 1.5656
H -2.2749 -0.2589 -1.7843
O 3.6317 0.6833 -0.8067
C -0.3703 -0.1508 0.0415
C 4.5190 -0.3778 -1.1190
N -0.0923 3.3492 1.5462
H -3.6482 -0.8682 -0.7053
H 2.9371 4.8024 -0.6142
C -0.3482 -2.9828 -1.3302
C 2.0153 2.7446 -0.3626
H -1.1592 -4.5311 -1.9264
H -3.8046 -1.6587 2.8517
O -2.0989 2.0597 1.0837
C 0.1391 1.1527 0.0484
H 2.5185 -1.8006 -0.6856
C 1.8834 -0.9519 -0.4894

Rotational constants (GHz): 0.322, 0.257, 0.161

CC[C@@H]1CCC=C1C(C)(C)C, C11H20

31
CC[C@@H]1CCC=C1C(C)(C)C
H -1.9121 -0.7433 0.2402
C -0.0184 0.2517 0.5204
H 2.4184 -1.3216 2.3865
H -2.1387 -0.4817 -2.1440
C -1.3209 0.0400 -0.2391
H 1.0257 1.9579 1.3014
H -1.2804 3.1496 1.0080
H -0.5524 -1.9547 2.0566
H 2.5687 -1.9799 0.0078
H 2.4680 -0.2989 -0.5327
H -0.6808 -1.3592 -1.7576
H 2.4241 0.3642 1.8794
H 1.3439 -1.5026 -1.1666
C -2.0360 1.4001 -0.0832
C -0.3342 0.6139 -2.5419
H -0.6115 2.9906 -0.6041
H -2.5987 1.6711 -0.9768
C -1.1426 -0.3711 -1.7079
H 0.6650 0.7528 -2.1309
C 0.1665 1.5505 0.7871
C 1.8809 -1.1810 -0.2762
C 0.1429 -2.1396 1.2367
H -0.8179 1.5903 -2.5763
H -0.2323 0.2605 -3.5671
H -2.7448 1.3390 0.7424
C 0.9302 -0.8739 0.8890
H 0.8293 -2.9293 1.5456
H 1.1485 -0.2251 2.9505
H -0.4269 -2.5068 0.3833
C 1.7789 -0.4855 2.1002
C -0.9423 2.4221 0.2693

Rotational constants (GHz): 1.515, 0.893, 0.749

C(=C\C1CCCCC1)/c1nn[nH]n1, C9H14N4

27
C(=C\C1CCCCC1)/c1nn[nH]n1
H 1.5830 -0.2826 1.6183
N -2.6710 3.4070 -0.6635
H -0.7394 -1.0247 2.1157
N -0.8472 4.6647 -0.4412
C 1.7675 -1.5059 -0.8780
H 0.4026 0.9607 -0.0038
H 1.5983 -1.7508 2.5710
H 2.0318 -0.4476 -0.9519
C 0.2732 -1.6882 -1.1291
C -0.5512 0.4604 -0.1286
C 1.3374 -1.3475 1.5916
H 0.0473 -2.7587 -1.1427
H 2.3342 -2.0221 -1.6541
C -1.6327 1.2127 -0.3520
C -1.5919 2.6627 -0.4365
H 1.9782 -3.1067 0.5388
N -0.4717 3.4230 -0.2988
H -2.6934 5.4540 -0.7974
H -0.0025 -1.2900 -2.1069
H 3.2238 -1.8763 0.6764
H -1.6315 -1.3384 -0.2028
H -2.6087 0.7633 -0.4844
C 2.1579 -2.0277 0.5008
C -0.5940 -1.0339 -0.0421
N -2.1476 4.6222 -0.6550
H -0.3951 -2.5977 1.4113
C -0.1572 -1.5318 1.3447

Rotational constants (GHz): 2.102, 0.334, 0.326

COC(=O)c1ccc([N+](=O)[O-])o1, C6H5NO5

17
COC(=O)c1ccc([N+](=O)[O-])o1
O -0.2135 -2.5513 0.2267
O -0.8076 3.8863 -1.6526
H 2.0358 -2.8563 1.5486
C -0.3376 -0.2807 -0.3469
C -0.5147 1.7734 -0.9297
N -0.2208 3.1750 -0.8472
O 0.5746 3.5435 -0.0003
O 1.0168 -1.0548 1.3813
C 0.1520 -1.4230 0.4404
C 1.5187 -2.1377 2.1781
C -1.3406 1.1037 -1.7749
H -1.7103 -1.1179 -1.8047
H -1.9384 1.5394 -2.5534
O 0.1058 0.9714 -0.0563
C -1.2202 -0.2579 -1.3858
H 0.7000 -2.6331 2.6925
H 2.2000 -1.6800 2.8843

Rotational constants (GHz): 2.291, 0.527, 0.430

Cl[C@@H]1CCCNCN1, C5H11ClN2

19
Cl[C@@H]1CCCNCN1
N -0.2238 0.9607 1.1667
C 0.7550 -0.0109 1.4337
C -0.2611 1.5742 -0.1604
H -0.3069 1.6307 1.9146
C -0.7400 -0.4138 -1.5013
C 0.9454 -1.0195 0.3108
H 1.6422 -0.6030 -0.4178
Cl 2.4399 0.7305 1.7674
H -2.0720 0.8661 -0.6533
H -0.5959 2.6015 -0.0326
C -0.3467 -1.4113 -0.4063
H -0.1896 -2.3793 -0.8876
H 0.5374 -0.4923 2.3817
H -1.5519 -0.8302 -2.0975
H -1.1639 -1.5370 0.3066
H 1.4385 -1.8915 0.7382
N -1.1566 0.9172 -1.0814
H 0.1138 -0.2956 -2.1742
H 0.7362 1.6035 -0.6071

Rotational constants (GHz): 3.088, 1.174, 0.971